## Calculated effects of one substituent (isolated molecules, 298.15 K, ±0.02 eV)

### Bond dissociation enthalpy

substituent,molecule,product,bond dissociation enthalpy (eV)
methylsulfinyl,CS(=O)N(C(=O)O)c1cccs1,CS(=O)N([C]=O)c1cccs1 + [OH],4.622
methyl,CN(C(=O)O)c1cccs1,CN([C]=O)c1cccs1 + [OH],4.652
allyl,C=CCN(C(=O)O)c1cccs1,C=CCN([C]=O)c1cccs1 + [OH],4.660
oxiranyl,O=C(O)N(c1cccs1)C1CO1,O=[C]N(c1cccs1)C1CO1 + [OH],4.672
hydroxy,O=C(O)N(O)c1cccs1,O=[C]N(O)c1cccs1 + [OH],4.683
4-fluorophenyl,O=C(O)N(c1ccc(F)cc1)c1cccs1,O=[C]N(c1ccc(F)cc1)c1cccs1 + [OH],4.697
H,O=C(O)Nc1cccs1,O=[C]Nc1cccs1 + [OH],4.766

### Deprotonation enthalpy

substituent,molecule,product,deprotonation enthalpy (eV)
carboxy,N#CCNCC(=O)O,N#C[CH-]NCC(=O)O,15.579
nitro,N#CCNC[N+](=O)[O-],N#C[CH-]NC[N+](=O)[O-],15.592
acetoxy,CC(=O)OCNCC#N,CC(=O)OCN[CH-]C#N,15.854
mercapto,N#CCNCS,N#C[CH-]NCS,15.880
ethynyl,C#CCNCC#N,C#CCN[CH-]C#N,16.016
methoxycarbonyl,COC(=O)CNCC#N,COC(=O)CN[CH-]C#N,16.068
aminomethyl,N#CCNCCN,N#C[CH-]NCCN,16.085
methyl,CCNCC#N,CCN[CH-]C#N,16.229

substituent,molecule,product,deprotonation enthalpy (eV)
carbamoyl,CCNS(=O)(=O)CC(N)=O,CC[N-]S(=O)(=O)CC(N)=O,14.625
trifluoromethyl,CCNS(=O)(=O)CC(F)(F)F,CC[N-]S(=O)(=O)CC(F)(F)F,14.680
chloro,CCNS(=O)(=O)CCl,CC[N-]S(=O)(=O)CCl,14.779
acetyl,CCNS(=O)(=O)CC(C)=O,CC[N-]S(=O)(=O)CC(C)=O,14.791
methoxycarbonyl,CCNS(=O)(=O)CC(=O)OC,CC[N-]S(=O)(=O)CC(=O)OC,14.938
methylthio,CCNS(=O)(=O)CSC,CC[N-]S(=O)(=O)CSC,14.957
ethyl,CCCS(=O)(=O)NCC,CCCS(=O)(=O)[N-]CC,15.061
methyl,CCNS(=O)(=O)CC,CC[N-]S(=O)(=O)CC,15.077